# Calculated bond strengths (gas phase, 298.15 K, ±0.02 eV)

## CN(CCc1ccccc1)C(=O)CC#N

bond: radicals formed, bond dissociation enthalpy (eV)
- C-C: [CH2]N(C)C(=O)CC#N + [CH2]c1ccccc1, 3.166
- C-C: CN([C]=O)CCc1ccccc1 + [CH2]C#N, 3.371
- C-H: CN(C[CH]c1ccccc1)C(=O)CC#N + [H], 3.905
- C-N: [CH3] + N#CCC(=O)[N]CCc1ccccc1, 3.984
- C-H: CN(CCc1ccccc1)C(=O)[CH]C#N + [H], 4.020
- C-N: C[N]C(=O)CC#N + [CH2]Cc1ccccc1, 4.055
- C-H: [CH2]N(CCc1ccccc1)C(=O)CC#N + [H], 4.131
- C-N: C[N]CCc1ccccc1 + N#CC[C]=O, 4.142
- C-H: CN([CH]Cc1ccccc1)C(=O)CC#N + [H], 4.170
- C-C: [CH2]CN(C)C(=O)CC#N + [c]1ccccc1, 4.583
- C-H: CN(CCc1[c]cccc1)C(=O)CC#N + [H], 4.865
- C-H: CN(CCc1c[c]ccc1)C(=O)CC#N + [H], 4.876
- C-H: CN(CCc1cc[c]cc1)C(=O)CC#N + [H], 4.897
- C-C: [CH2]C(=O)N(C)CCc1ccccc1 + [C]#N, 5.042

## CNC(=O)C(N)[SiH3]

- C-Si: CNC(=O)[CH]N + [SiH3], 2.930
- C-C: CN[C]=O + N[CH][SiH3], 3.346
- C-N: CNC(=O)[CH][SiH3] + [NH2], 3.471
- C-H: CNC(=O)[C](N)[SiH3] + [H], 3.562
- Si-H: CNC(=O)C(N)[SiH2] + [H], 4.013
- C-H: [CH2]NC(=O)C(N)[SiH3] + [H], 4.046
- N-H: CNC(=O)C([NH])[SiH3] + [H], 4.143
- C-N: [CH3] + [NH]C(=O)C(N)[SiH3], 4.209
- C-N: C[NH] + NC([SiH3])[C]=O, 4.219
- N-H: C[N]C(=O)C(N)[SiH3] + [H], 4.738

## NCc1cccc(C=CCC(=O)O)c1

- C-N: [NH2] + [CH2]c1cccc(C=CCC(=O)O)c1, 3.173
- C-C: [CH2]C=Cc1cccc(CN)c1 + O=[C]O, 3.176
- C-H: NCc1cccc(C=C[CH]C(=O)O)c1 + [H], 3.326
- C-H: N[CH]c1cccc(C=CCC(=O)O)c1 + [H], 3.479
- C-C: [CH2]N + O=C(O)CC=Cc1c[c]ccc1, 4.130
- C-C: [CH]=Cc1cccc(CN)c1 + [CH2]C(=O)O, 4.242
- N-H: [NH]Cc1cccc(C=CCC(=O)O)c1 + [H], 4.337
- C-H: NCc1cccc([C]=CCC(=O)O)c1 + [H], 4.557
- C-O: NCc1cccc(C=CC[C]=O)c1 + [OH], 4.735
- O-H: NCc1cccc(C=CCC([O])=O)c1 + [H], 4.746
- C-H: NCc1cccc(C=[C]CC(=O)O)c1 + [H], 4.769
- C-H: NCc1[c]c(C=CCC(=O)O)ccc1 + [H], 4.842
- C-H: NCc1cc[c]c(C=CCC(=O)O)c1 + [H], 4.876
- C-H: NCc1c[c]cc(C=CCC(=O)O)c1 + [H], 4.891
- C-H: NCc1[c]ccc(C=CCC(=O)O)c1 + [H], 4.909
- C-C: NCc1c[c]ccc1 + [CH]=CCC(=O)O, 5.065

## CCOc1ccc(NN)c(NC)n1

- N-N: CCOc1ccc([NH])c(NC)n1 + [NH2], 1.863
- C-O: [CH2]C + CNc1nc([O])ccc1NN, 2.732
- C-N: CCOc1ccc(NN)c([NH])n1 + [CH3], 2.784
- N-H: CCOc1ccc([N]N)c(NC)n1 + [H], 3.031
- N-H: CCOc1ccc(N[NH])c(NC)n1 + [H], 3.408
- N-H: CCOc1ccc(NN)c([N]C)n1 + [H], 3.528
- C-N: CCOc1cc[c]c(NC)n1 + [NH]N, 3.633
- C-C: [CH3] + [CH2]Oc1ccc(NN)c(NC)n1, 3.838
- C-H: [CH2]Nc1nc(OCC)ccc1NN + [H], 3.969
- C-H: C[CH]Oc1ccc(NN)c(NC)n1 + [H], 4.180
- C-N: CCOc1ccc(NN)[c]n1 + C[NH], 4.389
- C-H: [CH2]COc1ccc(NN)c(NC)n1 + [H], 4.445
- C-O: CC[O] + CNc1n[c]ccc1NN, 4.485
- C-H: CCOc1c[c]c(NN)c(NC)n1 + [H], 4.865
- C-H: CCOc1[c]cc(NN)c(NC)n1 + [H], 5.014